Conformers (calculated, isolated molecules, atoms numbered as in the SMILES, hydrogens last, ±0.4 kJ/mol):

C#CCC(=O)/C=C(\O)C(F)F

| conformer | shape | energy above the lowest (kJ/mol) |
| --- | --- | --- |
| 1 | C2-C3-C4-O5 -150°; C3-C4-C6-C7 177°; C6-C7-O8-H16 -1°; C6-C7-C9-F10 -9°; hydrogen bond O8-H···O5 1.67 Å | 0.0 |
| 2 | C2-C3-C4-O5 152°; C3-C4-C6-C7 -178°; C6-C7-O8-H16 -1°; C6-C7-C9-F10 -11°; hydrogen bond O8-H···O5 1.67 Å | 0.2 |
| 3 | C2-C3-C4-O5 1°; C3-C4-C6-C7 -180°; C6-C7-O8-H16 1°; C6-C7-C9-F10 7°; hydrogen bond O8-H···O5 1.68 Å | 4.2 |
| 4 | C2-C3-C4-O5 1°; C3-C4-C6-C7 -180°; C6-C7-O8-H16 0°; C6-C7-C9-F10 -121°; hydrogen bond O8-H···O5 1.71 Å | 10.2 |

C#CCC(=O)/C=C(\O)C=C

| conformer | shape | energy above the lowest (kJ/mol) |
| --- | --- | --- |
| 1 | C2-C3-C4-O5 -174°; C3-C4-C6-C7 179°; C6-C7-O8-H15 0°; C6-C7-C9-C10 180°; hydrogen bond O8-H···O5 1.65 Å | 0.0 |
| 2 | C2-C3-C4-O5 1°; C3-C4-C6-C7 -180°; C6-C7-O8-H15 0°; C6-C7-C9-C10 -180°; hydrogen bond O8-H···O5 1.67 Å | 5.7 |
| 3 | C2-C3-C4-O5 179°; C3-C4-C6-C7 -180°; C6-C7-O8-H15 0°; C6-C7-C9-C10 -4°; hydrogen bond O8-H···O5 1.62 Å | 8.6 |
| 4 | C2-C3-C4-O5 -3°; C3-C4-C6-C7 180°; C6-C7-O8-H15 1°; C6-C7-C9-C10 -20°; hydrogen bond O8-H···O5 1.65 Å | 15.1 |

C#CCC(=O)/C=C(\O)C=O

| conformer | shape | energy above the lowest (kJ/mol) |
| --- | --- | --- |
| 1 | C2-C3-C4-O5 171°; C3-C4-C6-C7 -179°; C6-C7-O8-H15 0°; C6-C7-C9-O10 0°; hydrogen bond O8-H···O5 1.68 Å | 0.0 |
| 2 | C2-C3-C4-O5 0°; C3-C4-C6-C7 -180°; C6-C7-O8-H15 0°; C6-C7-C9-O10 0°; hydrogen bond O8-H···O5 1.71 Å | 3.5 |
| 3 | C2-C3-C4-O5 155°; C3-C4-C6-C7 -177°; C6-C7-O8-H15 0°; C6-C7-C9-O10 -179°; hydrogen bond O8-H···O5 1.72 Å | 4.0 |
| 4 | C2-C3-C4-O5 -3°; C3-C4-C6-C7 180°; C6-C7-O8-H15 0°; C6-C7-C9-O10 -180°; hydrogen bond O8-H···O5 1.73 Å | 9.4 |

C#CCC(=O)/C=C(\O)CN

| conformer | shape | energy above the lowest (kJ/mol) |
| --- | --- | --- |
| 1 | C2-C3-C4-O5 174°; C3-C4-C6-C7 -179°; C6-C7-O8-H15 0°; C6-C7-C9-N10 0°; C7-C9-N10-H18 60°; hydrogen bond O8-H···O5 1.64 Å | 0.0 |
| 2 | C2-C3-C4-O5 -164°; C3-C4-C6-C7 177°; C6-C7-O8-H15 0°; C6-C7-C9-N10 -120°; C7-C9-N10-H18 -56°; hydrogen bond O8-H···O5 1.65 Å | 0.2 |
| 3 | C2-C3-C4-O5 169°; C3-C4-C6-C7 -178°; C6-C7-O8-H15 0°; C6-C7-C9-N10 -120°; C7-C9-N10-H18 60°; hydrogen bond O8-H···O5 1.65 Å | 0.3 |
| 4 | C2-C3-C4-O5 -159°; C3-C4-C6-C7 178°; C6-C7-O8-H15 0°; C6-C7-C9-N10 122°; C7-C9-N10-H18 -60°; hydrogen bond O8-H···O5 1.65 Å | 0.4 |